Computed electron affinities of radicals (isolated molecules, 298.15 K, ±0.6 kcal/mol):

radical	anion	electron affinity (kcal/mol)
C=Cc1cccc([N]C(=O)CBr)c1	C=Cc1cccc([N-]C(=O)CBr)c1	71.9
C=Cc1cccc(NC(=O)[CH]Br)c1	C=Cc1cccc(NC(=O)[CH-]Br)c1	51.0
C=Cc1cccc([N]C(=O)CC#N)c1	C=Cc1cccc([N-]C(=O)CC#N)c1	75.3
C=Cc1cccc(NC(=O)[CH]C#N)c1	C=Cc1cccc(NC(=O)[CH-]C#N)c1	69.0
C=Cc1cccc([N]C(=O)CC(=O)O)c1	C=Cc1cccc([N-]C(=O)CC(=O)O)c1	84.0
C=Cc1cccc(NC(=O)[CH]C(=O)O)c1	C=Cc1cccc(NC(=O)[CH-]C(=O)O)c1	72.7
C=Cc1cccc(NC(=O)CC([O])=O)c1	C=Cc1cccc(NC(=O)CC(=O)[O-])c1	101.2
C=Cc1cccc([N]C(=O)CC(=O)OC)c1	C=Cc1cccc([N-]C(=O)CC(=O)OC)c1	69.4
C=Cc1cccc(NC(=O)[CH]C(=O)OC)c1	C=Cc1cccc(NC(=O)[CH-]C(=O)OC)c1	69.6
C=Cc1cccc([N]C(=O)CC(C)C)c1	C=Cc1cccc([N-]C(=O)CC(C)C)c1	64.4
C=Cc1cccc(NC(=O)[CH]C(C)C)c1	C=Cc1cccc(NC(=O)[CH-]C(C)C)c1	43.5
C=Cc1cccc([N]C(=O)CC(F)(F)F)c1	C=Cc1cccc([N-]C(=O)CC(F)(F)F)c1	72.6
C=Cc1cccc(NC(=O)[CH]C(F)(F)F)c1	C=Cc1cccc(NC(=O)[CH-]C(F)(F)F)c1	66.3
C=Cc1cccc([N]C(=O)CC)c1	C=Cc1cccc([N-]C(=O)CC)c1	63.0
C=Cc1cccc(NC(=O)[CH]C)c1	C=Cc1cccc(NC(=O)[CH-]C)c1	40.2
C=Cc1cccc([N]C(=O)CCC)c1	C=Cc1cccc([N-]C(=O)CCC)c1	63.9
C=Cc1cccc(NC(=O)[CH]CC)c1	C=Cc1cccc(NC(=O)[CH-]CC)c1	42.5
C=Cc1cccc([N]C(=O)CCN)c1	C=Cc1cccc([N-]C(=O)CCN)c1	66.3
C=Cc1cccc(NC(=O)[CH]CN)c1	C=Cc1cccc(NC(=O)[CH-]CN)c1	47.0
C=Cc1cccc([N]C(=O)CCO)c1	C=Cc1cccc([N-]C(=O)CCO)c1	70.9
C=Cc1cccc(NC(=O)[CH]CO)c1	C=Cc1cccc(NC(=O)[CH-]CO)c1	50.3
C=Cc1cccc([N]C(=O)CCl)c1	C=Cc1cccc([N-]C(=O)CCl)c1	69.9
C=Cc1cccc(NC(=O)[CH]Cl)c1	C=Cc1cccc(NC(=O)[CH-]Cl)c1	49.0
C=Cc1cccc([N]C(=O)CN(C)C)c1	C=Cc1cccc([N-]C(=O)CN(C)C)c1	65.7
C=Cc1cccc(NC(=O)[CH]N(C)C)c1	C=Cc1cccc(NC(=O)[CH-]N(C)C)c1	38.1